# Bonds broken and formed (computed, isolated molecules, 298.15 K, bond dissociation enthalpies in kcal/mol, from a machine-learned potential, ±0.5 kcal/mol)

CN(C)c1cnc(-c2ccccc2)nc1 + hydrogen bromide, Br → Brc1cnc(-c2ccccc2)nc1 + dimethylamine, CNC; broken C-N in CN(C)c1cnc(-c2ccccc2)nc1 96.4, Br-H in hydrogen bromide, Br 87.2; formed C-Br in Brc1cnc(-c2ccccc2)nc1 82.6, N-H in dimethylamine, CNC 93.8; ΔH 183.6 - 176.4 = 7.2 kcal/mol

[SiH3]CN=CC1CCC1 + hydrogen, [H][H] → C[SiH3] + N=CC1CCC1; broken C-N in [SiH3]CN=CC1CCC1 71.1, H-H in hydrogen, [H][H] 104.1; formed C-H in C[SiH3] 101.5, N-H in N=CC1CCC1 89.5; ΔH 175.2 - 191.0 = -15.8 kcal/mol

CC12CCCC1CC2 + hydrogen chloride, Cl → chloromethane, CCl + C1CC2CCC2C1; broken C-C in CC12CCCC1CC2 93.8, Cl-H in hydrogen chloride, Cl 103.0; formed C-Cl in chloromethane, CCl 83.6, C-H in C1CC2CCC2C1 102.1; ΔH 196.8 - 185.7 = 11.1 kcal/mol